## Computed vibrations (gas phase, harmonic)

### NN[C@H]1COC[C@H]2CCN[C@H]21, C7H15N3O

Frequencies (harmonic, cm-1): 71, 106, 133, 188, 209, 272, 312, 337, 351, 385, 428, 470, 567, 595, 671, 708, 724, 831, 864, 877, 913, 924, 946, 968, 983, 1017, 1036, 1039, 1096, 1109, 1149, 1161, 1166, 1170, 1206, 1219, 1243, 1249, 1285, 1295, 1314, 1328, 1339, 1346, 1359, 1361, 1378, 1392, 1421, 1431, 1462, 1496, 1499, 1509, 1518, 1540, 1684, 2940, 2981, 2986, 2991, 3026, 3053, 3072, 3074, 3103, 3105, 3106, 3428, 3528, 3569, 3571
Zero-point energy: 147.5 kcal/mol
Entropy at 298.15 K (vibrations below 60 cm^-1 counted as 60): 408.9 J/(mol K)
Rotational constants (GHz): 1.834, 0.899, 0.687

### NN[C@H]1COC[C@H]2CCN[C@@H]21, C7H15N3O

Frequencies (harmonic, cm-1): 74, 110, 145, 172, 202, 264, 292, 342, 365, 387, 446, 478, 493, 569, 632, 668, 814, 852, 875, 904, 931, 942, 961, 980, 1008, 1014, 1053, 1096, 1109, 1119, 1142, 1151, 1176, 1177, 1195, 1223, 1232, 1256, 1281, 1291, 1304, 1315, 1332, 1344, 1352, 1365, 1387, 1392, 1414, 1426, 1448, 1500, 1503, 1509, 1513, 1535, 1667, 2903, 2974, 2980, 2997, 2999, 3045, 3054, 3079, 3090, 3106, 3114, 3436, 3452, 3565, 3577
Zero-point energy: 147.4 kcal/mol
Entropy at 298.15 K (vibrations below 60 cm^-1 counted as 60): 409.7 J/(mol K)
Rotational constants (GHz): 1.373, 1.135, 0.655

### NN[C@H]1COC[C@@H]2CCN[C@@H]21, C7H15N3O

Frequencies (harmonic, cm-1): 78, 88, 138, 168, 198, 254, 282, 300, 374, 408, 443, 496, 527, 612, 675, 701, 794, 839, 852, 876, 905, 936, 952, 958, 964, 1028, 1050, 1072, 1095, 1106, 1138, 1156, 1169, 1193, 1195, 1220, 1255, 1261, 1265, 1294, 1297, 1308, 1325, 1346, 1354, 1363, 1381, 1397, 1405, 1419, 1453, 1497, 1502, 1506, 1511, 1541, 1678, 2941, 2980, 3006, 3016, 3055, 3065, 3068, 3074, 3098, 3107, 3118, 3451, 3474, 3536, 3581
Zero-point energy: 147.5 kcal/mol
Entropy at 298.15 K (vibrations below 60 cm^-1 counted as 60): 411.4 J/(mol K)
Rotational constants (GHz): 1.518, 1.037, 0.716

### N#CCOC(=O)CCN, C5H8N2O2

Frequencies (harmonic, cm-1): 36, 59, 78, 147, 208, 242, 292, 318, 337, 375, 467, 558, 629, 676, 834, 872, 909, 927, 951, 1044, 1064, 1078, 1126, 1170, 1226, 1242, 1313, 1358, 1392, 1417, 1437, 1455, 1478, 1510, 1661, 1808, 2302, 3015, 3060, 3096, 3097, 3112, 3160, 3515, 3600
Zero-point energy: 85.3 kcal/mol
Entropy at 298.15 K (vibrations below 60 cm^-1 counted as 60): 407.8 J/(mol K)
Rotational constants (GHz): 4.236, 0.784, 0.762